# Effects of one substituent (computed, gas phase, 298.15 K, ±0.7 kcal/mol)

## Bond dissociation enthalpy

substituent: molecule | product | bond dissociation enthalpy (kcal/mol)
- mercapto: Nc1ccc(NC(=S)NS)cc1 | [NH]c1ccc(N)cc1 + S=[C]NS | 75.0
- 2-hydroxyethyl: Nc1ccc(NC(=S)NCCO)cc1 | [NH]c1ccc(N)cc1 + OCCN[C]=S | 75.9
- H: NC(=S)Nc1ccc(N)cc1 | N[C]=S + [NH]c1ccc(N)cc1 | 76.0
- trimethylsilyl: C[Si](C)(C)NC(=S)Nc1ccc(N)cc1 | C[Si](C)(C)N[C]=S + [NH]c1ccc(N)cc1 | 76.5
- chloromethyl: Nc1ccc(NC(=S)NCCl)cc1 | [NH]c1ccc(N)cc1 + S=[C]NCCl | 76.8

## Hydrogenation of the C=O bond with [H][H]

substituent: molecule | product | reaction enthalpy (kcal/mol)
- dihydroxyboryl: C=C(C)C(O)C(=O)CB(O)O | C=C(C)C(O)C(O)CB(O)O | -15.1
- 4-chlorophenyl: C=C(C)C(O)C(=O)Cc1ccc(Cl)cc1 | C=C(C)C(O)C(O)Cc1ccc(Cl)cc1 | -14.5
- H: C=C(C)C(O)C(C)=O | C=C(C)C(O)C(C)O | -13.9
- ethyl: C=C(C)C(O)C(=O)CCC | C=C(C)C(O)C(O)CCC | -13.7
- methyl: C=C(C)C(O)C(=O)CC | C=C(C)C(O)C(O)CC | -13.6